## Reaction enthalpies from bond strengths (calculated, isolated molecules, 298.15 K, bond dissociation enthalpies in kJ/mol, from a machine-learned potential, ±2 kJ/mol)

NCCNC(=O)CS + water, O → OCS + NCCNC=O: ΔH 66 kJ/mol
  broken: C-C in NCCNC(=O)CS 337, O-H in water, O 496
  formed: C-O in OCS 373, C-H in NCCNC=O 394

O=[N+]([O-])C1CC(O)CO1 + chloromethane, CCl → methanol, CO + O=[N+]([O-])C1CC(Cl)CO1: ΔH 23 kJ/mol
  broken: O-C in O=[N+]([O-])C1CC(O)CO1 397, C-Cl in chloromethane, CCl 350
  formed: O-C in methanol, CO 384, C-Cl in O=[N+]([O-])C1CC(Cl)CO1 340

O=[N+]([O-])CCCCCO + hydrogen bromide, Br → OCBr + CCCC[N+](=O)[O-]: ΔH 15 kJ/mol
  broken: C-C in O=[N+]([O-])CCCCCO 362, Br-H in hydrogen bromide, Br 365
  formed: C-Br in OCBr 287, C-H in CCCC[N+](=O)[O-] 425

CC#CCC(C)(C)C + hydrogen chloride, Cl → CC(C)(C)CC#CCl + methane, C: ΔH 57 kJ/mol
  broken: C-C in CC#CCC(C)(C)C 523, Cl-H in hydrogen chloride, Cl 431
  formed: C-Cl in CC(C)(C)CC#CCl 459, C-H in methane, C 438